# Vibrations, computed (gas phase, harmonic)

## CP(C)[C@@]12CCC[C@H](OC(F)(F)F)[C@@H]1NSC2, C10H17F3NOPS

Vibrational wavenumbers, cm⁻¹: 28, 46, 56, 70, 101, 141, 159, 181, 192, 201, 215, 229, 241, 254, 287, 316, 327, 346, 366, 402, 441, 454, 485, 511, 574, 611, 632, 654, 680, 685, 695, 728, 730, 773, 827, 836, 865, 871, 887, 900, 914, 920, 935, 956, 968, 991, 1013, 1060, 1068, 1082, 1112, 1156, 1168, 1173, 1186, 1219, 1243, 1252, 1279, 1282, 1317, 1322, 1328, 1335, 1336, 1355, 1374, 1392, 1399, 1425, 1445, 1465, 1469, 1478, 1482, 1495, 1498, 1502, 1517, 3012, 3029, 3032, 3041, 3047, 3062, 3063, 3064, 3082, 3094, 3104, 3113, 3117, 3118, 3126, 3126, 3506
Zero-point energy: 7.417 eV
Entropy at 298.15 K (vibrations below 60 cm^-1 counted as 60): 556.6 J/(mol K)
Rotational constants (GHz): 0.541, 0.280, 0.255

## CP(C)[C@@]12CCC[C@@]1(B(O)O)CCC[C@@H](Br)C2, C12H23BBrO2P

Vibrational wavenumbers, cm⁻¹: 46, 50, 64, 106, 114, 139, 142, 170, 183, 194, 217, 228, 249, 262, 277, 286, 291, 308, 320, 336, 347, 354, 408, 448, 458, 496, 516, 562, 590, 613, 642, 676, 698, 714, 717, 722, 796, 810, 827, 837, 871, 882, 888, 899, 916, 930, 951, 963, 1001, 1010, 1025, 1038, 1043, 1044, 1081, 1095, 1103, 1136, 1142, 1166, 1180, 1216, 1233, 1237, 1257, 1270, 1280, 1300, 1314, 1321, 1327, 1334, 1339, 1350, 1375, 1381, 1384, 1394, 1405, 1408, 1466, 1472, 1477, 1484, 1486, 1493, 1500, 1502, 1505, 1521, 1533, 3006, 3024, 3030, 3031, 3035, 3038, 3053, 3057, 3062, 3068, 3080, 3082, 3086, 3097, 3100, 3109, 3110, 3112, 3112, 3136, 3137, 3842, 3888
Zero-point energy: 9.388 eV
Entropy at 298.15 K (vibrations below 60 cm^-1 counted as 60): 576.5 J/(mol K)
Rotational constants (GHz): 0.440, 0.268, 0.217

## CP(C)[C@@]12CCC[C@]1(B(O)O)CCC[C@@H](Br)C2, C12H23BBrO2P

Vibrational wavenumbers, cm⁻¹: 46, 66, 86, 100, 120, 134, 156, 163, 177, 191, 206, 226, 250, 262, 278, 293, 300, 312, 313, 344, 353, 401, 412, 445, 479, 505, 550, 578, 584, 593, 630, 682, 697, 707, 727, 757, 805, 829, 837, 855, 869, 878, 901, 906, 930, 942, 955, 963, 969, 1016, 1020, 1035, 1040, 1075, 1081, 1104, 1115, 1133, 1134, 1160, 1195, 1196, 1217, 1229, 1268, 1278, 1294, 1318, 1326, 1333, 1337, 1338, 1345, 1357, 1368, 1384, 1395, 1397, 1402, 1409, 1462, 1466, 1475, 1477, 1482, 1489, 1500, 1503, 1506, 1507, 1522, 3002, 3018, 3029, 3033, 3034, 3035, 3037, 3044, 3050, 3052, 3082, 3089, 3094, 3100, 3105, 3112, 3116, 3118, 3124, 3138, 3139, 3742, 3840
Zero-point energy: 9.397 eV
Entropy at 298.15 K (vibrations below 60 cm^-1 counted as 60): 572.2 J/(mol K)
Rotational constants (GHz): 0.528, 0.224, 0.191

## CP(C)[C@@]12CCC[C@@H]1[C@@](F)(C(N)=O)NCC2, C11H20FN2OP

Vibrational wavenumbers, cm⁻¹: 38, 54, 86, 124, 148, 167, 191, 216, 224, 231, 250, 264, 276, 292, 308, 321, 352, 359, 398, 412, 425, 466, 473, 528, 565, 576, 628, 649, 676, 679, 703, 718, 756, 782, 836, 847, 865, 874, 882, 903, 921, 939, 951, 959, 971, 1014, 1050, 1062, 1084, 1099, 1108, 1135, 1151, 1169, 1209, 1214, 1260, 1269, 1273, 1300, 1317, 1322, 1336, 1339, 1350, 1361, 1373, 1380, 1394, 1421, 1461, 1468, 1476, 1482, 1489, 1501, 1504, 1519, 1523, 1538, 1614, 1778, 3025, 3029, 3030, 3033, 3038, 3057, 3061, 3065, 3075, 3079, 3090, 3102, 3108, 3112, 3117, 3133, 3148, 3571, 3599, 3735
Zero-point energy: 8.421 eV
Entropy at 298.15 K (vibrations below 60 cm^-1 counted as 60): 527.2 J/(mol K)
Rotational constants (GHz): 0.706, 0.409, 0.384